Conformers (computed, gas phase, atoms numbered as in the SMILES, hydrogens last, ±0.1 kcal/mol)

COCC[C@H](C)C=O

conformer,shape,ΔE (kcal/mol)
1,C1-O2-C3-C4 -180°; O2-C3-C4-C5 60°; C3-C4-C5-C6 -169°; C4-C5-C7-O8 8°,0.00
2,C1-O2-C3-C4 -173°; O2-C3-C4-C5 60°; C3-C4-C5-C6 59°; C4-C5-C7-O8 141°,0.21
3,C1-O2-C3-C4 173°; O2-C3-C4-C5 -66°; C3-C4-C5-C6 -177°; C4-C5-C7-O8 -137°,0.34
4,C1-O2-C3-C4 -175°; O2-C3-C4-C5 65°; C3-C4-C5-C6 -171°; C4-C5-C7-O8 -114°,0.97
5,C1-O2-C3-C4 -178°; O2-C3-C4-C5 -174°; C3-C4-C5-C6 -64°; C4-C5-C7-O8 126°,1.38

COCC[C@H](C=O)C1CC1

conformer,shape,ΔE (kcal/mol)
1,C1-O2-C3-C4 179°; O2-C3-C4-C5 -58°; C3-C4-C5-C6 -69°; C4-C5-C6-O7 -8°; C4-C5-C8-C9 -153°,0.00
2,C1-O2-C3-C4 -178°; O2-C3-C4-C5 58°; C3-C4-C5-C6 -172°; C4-C5-C6-O7 -119°; C4-C5-C8-C9 -87°,0.64
3,C1-O2-C3-C4 72°; O2-C3-C4-C5 53°; C3-C4-C5-C6 -173°; C4-C5-C6-O7 2°; C4-C5-C8-C9 -157°,0.97
4,C1-O2-C3-C4 174°; O2-C3-C4-C5 -65°; C3-C4-C5-C6 -72°; C4-C5-C6-O7 109°; C4-C5-C8-C9 -88°,1.05
5,C1-O2-C3-C4 171°; O2-C3-C4-C5 -62°; C3-C4-C5-C6 68°; C4-C5-C6-O7 -137°; C4-C5-C8-C9 -144°,1.12

COCC[C@H](C=O)COC

conformer,shape,ΔE (kcal/mol)
1,C1-O2-C3-C4 179°; O2-C3-C4-C5 54°; C3-C4-C5-C6 177°; C4-C5-C6-O7 9°; C4-C5-C8-O9 57°,0.00
2,C1-O2-C3-C4 179°; O2-C3-C4-C5 -59°; C3-C4-C5-C6 -69°; C4-C5-C6-O7 -13°; C4-C5-C8-O9 -177°,0.48
3,C1-O2-C3-C4 -174°; O2-C3-C4-C5 62°; C3-C4-C5-C6 -67°; C4-C5-C6-O7 146°; C4-C5-C8-O9 -58°,0.70
4,C1-O2-C3-C4 173°; O2-C3-C4-C5 -56°; C3-C4-C5-C6 72°; C4-C5-C6-O7 -145°; C4-C5-C8-O9 -47°,0.90
5,C1-O2-C3-C4 -179°; O2-C3-C4-C5 75°; C3-C4-C5-C6 70°; C4-C5-C6-O7 11°; C4-C5-C8-O9 -166°,0.99

COCC[C@H](C=O)Oc1ccccc1

conformer,shape,ΔE (kcal/mol)
1,C1-O2-C3-C4 175°; O2-C3-C4-C5 -59°; C3-C4-C5-C6 69°; C4-C5-C6-O7 75°; C4-C5-O8-C9 -168°,0.00
2,C1-O2-C3-C4 -178°; O2-C3-C4-C5 65°; C3-C4-C5-C6 -173°; C4-C5-C6-O7 37°; C4-C5-O8-C9 -108°,0.61
3,C1-O2-C3-C4 176°; O2-C3-C4-C5 -64°; C3-C4-C5-C6 -81°; C4-C5-C6-O7 72°; C4-C5-O8-C9 -80°,0.81
4,C1-O2-C3-C4 -160°; O2-C3-C4-C5 76°; C3-C4-C5-C6 -47°; C4-C5-C6-O7 106°; C4-C5-O8-C9 -167°,1.11
5,C1-O2-C3-C4 -179°; O2-C3-C4-C5 -177°; C3-C4-C5-C6 -71°; C4-C5-C6-O7 87°; C4-C5-O8-C9 -171°,1.96

COc1ccc([C@H](C=O)CC(C)(C)C)cc1

conformer,shape,ΔE (kcal/mol)
1,C1-O2-C3-C4 -180°; C5-C6-C7-C8 65°; C6-C7-C8-O9 -121°; C6-C7-C10-C11 -68°; C7-C10-C11-C12 -50°,0.00
2,C1-O2-C3-C4 -180°; C5-C6-C7-C8 -122°; C6-C7-C8-O9 -107°; C6-C7-C10-C11 -151°; C7-C10-C11-C12 -173°,0.08
3,C1-O2-C3-C4 -179°; C5-C6-C7-C8 65°; C6-C7-C8-O9 -106°; C6-C7-C10-C11 -152°; C7-C10-C11-C12 -173°,0.10
4,C1-O2-C3-C4 0°; C5-C6-C7-C8 70°; C6-C7-C8-O9 123°; C6-C7-C10-C11 -72°; C7-C10-C11-C12 68°,1.03

COc1ccc([C@H](C=O)CC2CCC2)cc1

conformer,shape,ΔE (kcal/mol)
1,C1-O2-C3-C4 -180°; C5-C6-C7-C8 -122°; C6-C7-C8-O9 -119°; C6-C7-C10-C11 -62°; C7-C10-C11-C12 -66°,0.00
2,C1-O2-C3-C4 1°; C5-C6-C7-C8 -121°; C6-C7-C8-O9 -121°; C6-C7-C10-C11 -62°; C7-C10-C11-C12 -171°,0.00
3,C1-O2-C3-C4 -179°; C5-C6-C7-C8 60°; C6-C7-C8-O9 -121°; C6-C7-C10-C11 -63°; C7-C10-C11-C12 -179°,0.35
4,C1-O2-C3-C4 -180°; C5-C6-C7-C8 -120°; C6-C7-C8-O9 -112°; C6-C7-C10-C11 -169°; C7-C10-C11-C12 171°,0.55
5,C1-O2-C3-C4 1°; C5-C6-C7-C8 -121°; C6-C7-C8-O9 -123°; C6-C7-C10-C11 -63°; C7-C10-C11-C12 -172°,1.00